**Enthalpies of homolysis of C=CC(=O)C[N+](=O)[O-], computed (gas phase, 298.15 K, ±0.5 kcal/mol)**

bond: radicals formed; enthalpy of homolysis (kcal/mol)
- C-N: [CH2]C(=O)C=C + O=[N+][O-]; 51.0
- C-C: C=C[C]=O + [CH2][N+](=O)[O-]; 79.2
- C-H: C=CC(=O)[CH][N+](=O)[O-] + hydrogen atom, [H]; 95.6
- C-C: vinyl radical, [CH]=C + O=[C]C[N+](=O)[O-]; 96.4
- C-H: C=[C]C(=O)C[N+](=O)[O-] + hydrogen atom, [H]; 107.2
- C-H: [CH]=CC(=O)C[N+](=O)[O-] + hydrogen atom, [H]; 110.5